Computed bond strengths (isolated molecules, 298.15 K, some bonds left out, from a machine-learned potential, ±0.6 kcal/mol)

CS(=O)CC(=O)ON=CS(C)(=O)=O:

bond: radicals formed | bond dissociation enthalpy (kcal/mol)
C-H: CS(=O)CC(=O)ON=[C]S(C)(=O)=O + [H] (hydrogen atom) | 106.0
C-H: [CH2]S(=O)(=O)C=NOC(=O)CS(C)=O + [H] (hydrogen atom) | 105.1
C-H: [CH2]S(=O)CC(=O)ON=CS(C)(=O)=O + [H] (hydrogen atom) | 102.4
C-H: CS(=O)[CH]C(=O)ON=CS(C)(=O)=O + [H] (hydrogen atom) | 95.2
C-C: [CH2]S(C)=O + CS(=O)(=O)C=NO[C]=O | 90.6
C-S: CS(=O)CC(=O)ON=C[S](=O)=O + [CH3] (methyl radical) | 74.7
C-O: CS(=O)C[C]=O + CS(=O)(=O)C=N[O] | 71.9
C-S: [CH]=NOC(=O)CS(C)=O + C[S](=O)=O | 70.4
C-S: [CH3] (methyl radical) + CS(=O)(=O)C=NOC(=O)C[S]=O | 56.3
N-O: CS(=O)CC([O])=O + CS(=O)(=O)C=[N] | 50.1
C-S: C[S]=O + [CH2]C(=O)ON=CS(C)(=O)=O | 47.9

CS(=O)CC(=O)ON=Cc1ccc(N)cc1:

C-C: [CH]=NOC(=O)CS(C)=O + Nc1cc[c]cc1 | 115.5
C-H: CS(=O)CC(=O)ON=Cc1c[c]c(N)cc1 + [H] (hydrogen atom) | 113.5
C-H: CS(=O)CC(=O)ON=Cc1[c]cc(N)cc1 + [H] (hydrogen atom) | 113.1
C-N: CS(=O)CC(=O)ON=Cc1cc[c]cc1 + [NH2] (amino radical) | 105.9
C-H: [CH2]S(=O)CC(=O)ON=Cc1ccc(N)cc1 + [H] (hydrogen atom) | 102.0
C-H: CS(=O)[CH]C(=O)ON=Cc1ccc(N)cc1 + [H] (hydrogen atom) | 94.8
N-H: CS(=O)CC(=O)ON=Cc1ccc([NH])cc1 + [H] (hydrogen atom) | 91.1
C-C: [CH2]S(C)=O + Nc1ccc(C=NO[C]=O)cc1 | 89.2
C-O: CS(=O)C[C]=O + Nc1ccc(C=N[O])cc1 | 72.8
C-S: [CH3] (methyl radical) + Nc1ccc(C=NOC(=O)C[S]=O)cc1 | 55.1
N-O: CS(=O)CC([O])=O + [N]=Cc1ccc(N)cc1 | 54.3
C-S: C[S]=O + [CH2]C(=O)ON=Cc1ccc(N)cc1 | 48.6

CSC=NOC(=O)CCc1ccccc1:

C-H: CSC=NOC(=O)CCc1cc[c]cc1 + [H] (hydrogen atom) | 112.8
C-H: CSC=NOC(=O)CCc1c[c]ccc1 + [H] (hydrogen atom) | 112.5
C-H: CSC=NOC(=O)CCc1[c]cccc1 + [H] (hydrogen atom) | 112.2
C-C: [CH2]CC(=O)ON=CSC + [c]1ccccc1 (phenyl radical) | 103.2
C-H: CS[C]=NOC(=O)CCc1ccccc1 + [H] (hydrogen atom) | 102.9
C-H: [CH2]SC=NOC(=O)CCc1ccccc1 + [H] (hydrogen atom) | 95.9
C-H: CSC=NOC(=O)[CH]Cc1ccccc1 + [H] (hydrogen atom) | 94.7
C-C: CSC=NO[C]=O + [CH2]Cc1ccccc1 | 92.0
C-H: CSC=NOC(=O)C[CH]c1ccccc1 + [H] (hydrogen atom) | 88.9
C-S: C[S] + [CH]=NOC(=O)CCc1ccccc1 | 82.5
C-O: CSC=N[O] + O=[C]CCc1ccccc1 | 75.3
C-C: [CH2]C(=O)ON=CSC + [CH2]c1ccccc1 (benzyl radical) | 74.5
C-S: [CH3] (methyl radical) + O=C(CCc1ccccc1)ON=C[S] | 73.9
N-O: CSC=[N] + [O]C(=O)CCc1ccccc1 | 50.2

CSC=NOC(C)=O:

C-H: CS[C]=NOC(C)=O + [H] (hydrogen atom) | 102.9
C-H: [CH2]C(=O)ON=CSC + [H] (hydrogen atom) | 98.5
C-H: [CH2]SC=NOC(C)=O + [H] (hydrogen atom) | 95.9
C-C: CSC=NO[C]=O + [CH3] (methyl radical) | 91.7
C-S: C[S] + [CH]=NOC(C)=O | 82.3
C-O: CSC=N[O] + C[C]=O (acetyl radical) | 74.9
C-S: [CH3] (methyl radical) + CC(=O)ON=C[S] | 73.8
N-O: CSC=[N] + CC([O])=O | 49.4

C[Si](C)(C)C=NOC(=O)Cc1ccccc1:

C-H: C[Si](C)(C)C=NOC(=O)Cc1cc[c]cc1 + [H] (hydrogen atom) | 113.0
C-H: C[Si](C)(C)C=NOC(=O)Cc1[c]cccc1 + [H] (hydrogen atom) | 112.8
C-H: C[Si](C)(C)C=NOC(=O)Cc1c[c]ccc1 + [H] (hydrogen atom) | 112.7
C-H: [CH2][Si](C)(C)C=NOC(=O)Cc1ccccc1 + [H] (hydrogen atom) | 101.5
C-C: [CH2]C(=O)ON=C[Si](C)(C)C + [c]1ccccc1 (phenyl radical) | 99.1
C-Si: C[Si](C)C + [CH]=NOC(=O)Cc1ccccc1 | 97.9
C-Si: [CH3] (methyl radical) + C[Si](C)C=NOC(=O)Cc1ccccc1 | 91.9
C-H: C[Si](C)(C)C=NOC(=O)[CH]c1ccccc1 + [H] (hydrogen atom) | 86.1
C-C: C[Si](C)(C)C=NO[C]=O + [CH2]c1ccccc1 (benzyl radical) | 77.8
C-O: C[Si](C)(C)C=N[O] + O=[C]Cc1ccccc1 | 70.6
N-O: C[Si](C)(C)C=[N] + [O]C(=O)Cc1ccccc1 | 48.1

Cc1ccc(C=NOC(=O)CCl)cc1:

C-C: Cc1cc[c]cc1 + [CH]=NOC(=O)CCl | 113.8
C-H: Cc1c[c]c(C=NOC(=O)CCl)cc1 + [H] (hydrogen atom) | 113.3
C-H: Cc1[c]cc(C=NOC(=O)CCl)cc1 + [H] (hydrogen atom) | 112.9
C-C: [CH3] (methyl radical) + O=C(CCl)ON=Cc1cc[c]cc1 | 104.1
C-H: Cc1ccc(C=NOC(=O)[CH]Cl)cc1 + [H] (hydrogen atom) | 91.8
C-H: [CH2]c1ccc(C=NOC(=O)CCl)cc1 + [H] (hydrogen atom) | 88.4
C-C: Cc1ccc(C=NO[C]=O)cc1 + [CH2]Cl | 85.4
C-Cl: [CH2]C(=O)ON=Cc1ccc(C)cc1 + [Cl] (chlorine atom) | 76.2
C-O: Cc1ccc(C=N[O])cc1 + O=[C]CCl | 70.4
N-O: Cc1ccc(C=[N])cc1 + [O]C(=O)CCl | 52.7

N#CC=NOC(=O)CC1CC1:

C-C: [C]#N + [CH]=NOC(=O)CC1CC1 | 120.3
C-H: N#CC=NOC(=O)CC1[CH]C1 + [H] (hydrogen atom) | 109.0
C-H: N#CC=NOC(=O)C[C]1CC1 + [H] (hydrogen atom) | 107.1
C-H: N#C[C]=NOC(=O)CC1CC1 + [H] (hydrogen atom) | 103.6
C-C: [CH2]C(=O)ON=CC#N + [CH]1CC1 | 94.7
C-C: N#CC=NO[C]=O + [CH2]C1CC1 | 90.8
C-H: N#CC=NOC(=O)[CH]C1CC1 + [H] (hydrogen atom) | 89.4
C-O: N#CC=N[O] + O=[C]CC1CC1 | 71.8
N-O: [N]=CC#N + [O]C(=O)CC1CC1 | 52.9

N#CCC=NOC(=O)CC(=O)O:

O-H: N#CCC=NOC(=O)CC([O])=O + [H] (hydrogen atom) | 111.0
C-O: N#CCC=NOC(=O)C[C]=O + [OH] (hydroxyl radical) | 109.6
C-H: N#CC[C]=NOC(=O)CC(=O)O + [H] (hydrogen atom) | 106.9
C-C: [C]#N + [CH2]C=NOC(=O)CC(=O)O | 104.4
C-H: N#CCC=NOC(=O)[CH]C(=O)O + [H] (hydrogen atom) | 94.4
C-C: [CH2]C#N + [CH]=NOC(=O)CC(=O)O | 88.3
C-C: [CH2]C(=O)ON=CCC#N + O=[C]O | 86.9
C-C: N#CCC=NO[C]=O + [CH2]C(=O)O | 86.3
C-H: N#C[CH]C=NOC(=O)CC(=O)O + [H] (hydrogen atom) | 83.8
C-O: N#CCC=N[O] + O=[C]CC(=O)O | 74.1
N-O: [N]=CCC#N + [O]C(=O)CC(=O)O | 53.6